Geometry and vibrations of F[C@H]1OC[C@@]2(SCC3CC3)CCCO[C@@H]12, C11H17FO2S, calculated (gas phase, Å, at the energy minimum)

32
F[C@H]1OC[C@@]2(SCC3CC3)CCCO[C@@H]12 C11H17FO2S
O 0.41 -2.29 0.15
C -0.96 0.71 3.87
C 0.63 -0.04 -0.66
C 0.51 0.62 3.57
H 0.97 0.95 -3.97
H -0.63 -0.60 2.14
H -1.51 0.54 -3.86
H -1.61 1.41 0.93
H -1.37 1.69 4.05
C 0.45 0.86 -3.02
H 1.44 -0.87 1.20
F -0.01 -2.57 -2.06
H -0.60 2.46 1.89
H -1.39 -2.74 -0.64
C -0.49 0.41 2.47
H 1.08 1.54 3.55
C -0.80 0.04 -3.21
C 1.30 -1.16 0.17
H 0.19 1.86 -2.68
C 1.36 0.18 -2.00
H -1.40 -0.43 -0.02
C -0.64 1.48 1.42
H 1.05 -0.24 3.94
H 1.66 -0.80 -2.38
H -0.57 -0.94 -3.64
H -1.42 -0.09 4.43
S 0.66 1.58 0.17
C -0.78 -0.62 -0.90
C -0.52 -2.12 -0.85
H 2.26 0.76 -1.82
H 2.25 -1.45 -0.27
O -1.51 -0.13 -1.98

Harmonic vibrations (cm^-1): 38, 56, 82, 123, 134, 141, 185, 195, 241, 253, 277, 343, 364, 374, 396, 430, 458, 495, 506, 570, 632, 727, 755, 783, 789, 804, 838, 851, 874, 886, 898, 930, 942, 947, 968, 990, 1018, 1032, 1050, 1067, 1077, 1095, 1116, 1122, 1147, 1151, 1173, 1178, 1203, 1211, 1230, 1241, 1257, 1264, 1276, 1288, 1321, 1335, 1340, 1368, 1390, 1391, 1395, 1413, 1419, 1432, 1472, 1477, 1483, 1494, 1519, 1522, 1534, 3036, 3042, 3052, 3055, 3060, 3084, 3084, 3090, 3104, 3122, 3132, 3142, 3144, 3147, 3160, 3228, 3241
Zero-point energy: 716 kJ/mol
Entropy at 298.15 K (vibrations below 60 cm^-1 counted as 60): 491.5 J/(mol K)
Rotational constants (GHz): 0.915, 0.407, 0.349